## Calculated conformers of COCC(=S)OC[Si](C)(C)C (isolated molecules, atoms numbered as in the SMILES, hydrogens last, ±0.004 eV)

conformer  shape                                                                                         relative energy (eV)
1          C1-O2-C3-C4 -69°; O2-C3-C4-S5 149°; C3-C4-O6-C7 -180°; C4-O6-C7-Si8 -179°; O6-C7-Si8-C9 -61°  0.000
2          C1-O2-C3-C4 -71°; O2-C3-C4-S5 157°; C3-C4-O6-C7 -177°; C4-O6-C7-Si8 100°; O6-C7-Si8-C9 63°    0.024
3          C1-O2-C3-C4 -74°; O2-C3-C4-S5 117°; C3-C4-O6-C7 179°; C4-O6-C7-Si8 -99°; O6-C7-Si8-C9 -174°   0.044
4          C1-O2-C3-C4 -179°; O2-C3-C4-S5 -152°; C3-C4-O6-C7 180°; C4-O6-C7-Si8 176°; O6-C7-Si8-C9 -57°  0.058
5          C1-O2-C3-C4 179°; O2-C3-C4-S5 120°; C3-C4-O6-C7 172°; C4-O6-C7-Si8 -99°; O6-C7-Si8-C9 180°    0.063